# Computed acidities (isolated molecules, 298.15 K, from a machine-learned potential, ±1.9 kJ/mol)

## CC(=O)OCS(C)=O

ion formed,atom,deprotonation enthalpy (kJ/mol)
[CH2-]C(=O)OCS(C)=O,C,1488.3
[CH2-]S(=O)COC(C)=O,C,1533.5
CC(=O)O[CH-]S(C)=O,C,1538.9

## CS(=O)(=O)CCCl

ion formed,atom,deprotonation enthalpy (kJ/mol)
[CH2-]S(=O)(=O)CCCl,C,1501.5

## OCOC1CCCC1

ion formed,atom,deprotonation enthalpy (kJ/mol)
[O-]COC1CCCC1,O,1529.2